Relaxed molecules, calculated positions (Å). Atoms in the order of the SMILES, hydrogens last

**C=C/C=C(\Cc1ccccc1)C(=O)F**

25
C=C/C=C(\Cc1ccccc1)C(=O)F
C -1.704 -3.137 1.984
C -1.561 -2.022 1.256
C -1.059 -2.054 -0.103
C -0.882 -0.987 -0.907
C -1.149 0.448 -0.542
C 0.127 1.190 -0.212
C 0.681 2.095 -1.115
C 1.862 2.763 -0.810
C 2.505 2.531 0.400
C 1.961 1.624 1.304
C 0.782 0.957 0.997
C -0.372 -1.180 -2.276
O -0.250 -0.347 -3.114
F -0.032 -2.459 -2.551
H -1.446 -4.105 1.577
H -2.078 -3.104 2.996
H -1.824 -1.066 1.691
H -0.809 -3.032 -0.492
H -1.831 0.492 0.304
H -1.639 0.936 -1.384
H 0.189 2.263 -2.064
H 2.281 3.463 -1.521
H 3.423 3.049 0.637
H 2.456 1.435 2.247
H 0.368 0.246 1.702

**C=C/C=C(/C(=O)CF)c1cccs1**

22
C=C/C=C(/C(=O)CF)c1cccs1
C -0.324 -3.632 -0.986
C -0.019 -2.378 -0.627
C -1.012 -1.476 -0.084
C -0.784 -0.195 0.274
C -1.933 0.593 0.823
O -3.029 0.111 0.996
C -1.655 2.048 1.139
F -2.783 2.663 1.606
C 0.535 0.449 0.119
C 1.063 1.040 -0.999
C 2.368 1.564 -0.788
C 2.810 1.362 0.488
S 1.650 0.530 1.432
H -1.331 -4.013 -0.883
H 0.424 -4.299 -1.390
H 0.992 -2.008 -0.737
H -2.020 -1.850 0.049
H -1.312 2.562 0.238
H -0.869 2.122 1.892
H 0.530 1.089 -1.937
H 2.949 2.066 -1.546
H 3.753 1.651 0.918

**OC/N=C/C=C\B(O)O**

17
OC/N=C/C=C\B(O)O
O 3.171 0.302 -0.402
C 2.356 0.335 0.736
N 0.961 0.148 0.383
C 0.301 -0.713 1.056
C -1.116 -1.032 0.864
C -1.986 -0.517 -0.028
B -1.820 0.576 -1.153
O -0.690 1.241 -1.456
O -2.966 0.826 -1.856
H 3.074 -0.556 -0.818
H 2.670 -0.410 1.478
H 2.471 1.331 1.158
H 0.800 -1.276 1.852
H -1.474 -1.791 1.551
H -2.989 -0.929 0.039
H 0.051 0.966 -0.874
H -2.813 1.495 -2.528

**CC(=O)O[C@H](CCl)CCO**

21
CC(=O)O[C@H](CCl)CCO
C 0.068 2.923 -0.371
C 0.245 1.465 -0.656
O 1.044 1.002 -1.434
O -0.601 0.728 0.080
C -0.641 -0.691 -0.168
C -2.095 -1.089 -0.104
Cl -3.034 -0.339 -1.420
C 0.178 -1.427 0.877
C 1.660 -1.084 0.829
O 2.245 -1.407 -0.414
H -0.965 3.205 -0.558
H 0.280 3.116 0.679
H 0.739 3.498 -0.999
H -0.247 -0.881 -1.165
H -2.544 -0.771 0.834
H -2.193 -2.164 -0.212
H 0.065 -2.498 0.703
H -0.218 -1.201 1.871
H 1.812 -0.027 1.070
H 2.183 -1.666 1.585
H 2.018 -0.696 -1.026

**C/C=C/C=C\C=C/c1cccs1**

24
C/C=C/C=C\C=C/c1cccs1
C 2.479 -1.046 4.240
C 2.059 -1.443 2.863
C 1.184 -0.760 2.109
C 0.800 -1.179 0.776
C -0.081 -0.555 -0.037
C -0.860 0.614 0.311
C -1.609 1.353 -0.536
C -1.698 1.201 -1.981
C -0.767 0.768 -2.896
C -1.242 0.801 -4.233
C -2.524 1.265 -4.322
S -3.155 1.663 -2.785
H 3.557 -0.887 4.290
H 2.240 -1.829 4.962
H 1.982 -0.129 4.552
H 2.497 -2.348 2.455
H 0.750 0.147 2.512
H 1.281 -2.078 0.408
H -0.251 -0.980 -1.018
H -0.883 0.902 1.353
H -2.213 2.144 -0.110
H 0.235 0.480 -2.620
H -0.656 0.506 -5.089
H -3.124 1.394 -5.207

**C=CCCCN=O**

16
C=CCCCN=O
C 0.385 2.063 -0.854
C 1.067 1.092 -0.247
C 0.926 -0.366 -0.560
C 0.357 -1.165 0.616
C -1.076 -0.779 0.956
N -1.953 -1.233 -0.149
O -2.601 -0.346 -0.652
H 0.522 3.100 -0.584
H -0.329 1.841 -1.635
H 1.768 1.349 0.540
H 1.904 -0.779 -0.815
H 0.289 -0.492 -1.438
H 0.386 -2.231 0.384
H 0.977 -1.012 1.501
H -1.206 0.293 1.104
H -1.416 -1.333 1.832